## Reaction thermochemistry, calculated (gas phase, 298.15 K, ±3 kJ/mol)

reaction: reaction enthalpy (kJ/mol) | Gibbs energy of reaction (kJ/mol)
COC1=CC(CO)C1 + chlorine, ClCl = COC1=CC(Cl)(CO)C1 + hydrogen chloride, Cl: -143 | -140
COC1=CC(CO)C1 + water, O = COC1CC(CO)C1O: -43 | 10
COC1=CC(CO)C1 + hydrogen chloride, Cl = COC1CC(CO)C1Cl: -61 | -17
COC1=CC(CO)C1 + methane, C = methanol, CO + COC1=CC(C)C1: 27 | 19
COC(=O)CC#CC(F)F + water, O = methanol, CO + O=C(O)CC#CC(F)F: 22 | 16
COC(=O)CC#CC(F)F + chlorine, ClCl = O=C(CC#CC(F)F)OCCl + hydrogen chloride, Cl: -113 | -109
COC(=O)CC#CC(F)F + methane, C = difluoromethylacetylene, C#CC(F)F + CCC(=O)OC: 19 | 11
COC(=O)CC#CC(F)F + chlorine, ClCl = COC(=O)C(Cl)C#CC(F)F + hydrogen chloride, Cl: -89 | -86
Cc1cc(CN)no1 + chlorine, ClCl = NCc1cc(CCl)on1 + hydrogen chloride, Cl: -100 | -98
Cc1cc(CN)no1 + chlorine, ClCl = Cc1onc(CN)c1Cl + hydrogen chloride, Cl: -109 | -108
Cc1cc(CN)no1 + chlorine, ClCl = Cc1cc(C(N)Cl)no1 + hydrogen chloride, Cl: -137 | -133
Cc1cc(CN)no1 + methane, C = methylamine, CN + Cc1cc(C)on1: 14 | 7
C#CCC1NC(=O)NC1=O + methane, C = propyne, C#CC + CC1NC(=O)NC1=O: 7 | 3
C#CCC1NC(=O)NC1=O + chlorine, ClCl = C#CCC1(Cl)NC(=O)NC1=O + hydrogen chloride, Cl: -117 | -113
C#CCC1NC(=O)NC1=O + hydrogen, [H][H] = C=CCC1NC(=O)NC1=O: -172 | -133
C#CCC1NC(=O)NC1=O + methane, C = acetylene, C#C + CCC1NC(=O)NC1=O: 26 | 27
O=CC1CNC1 + water, O = OC(O)C1CNC1: -40 | 11
O=CC1CNC1 + hydroxylamine, NO = ON=CC1CNC1 + water, O: -56 | -50
O=CC1CNC1 + hydrogen, [H][H] = OCC1CNC1: -80 | -40